**Vibrations (computed, gas phase, harmonic)**

COC(=O)CNC(=O)[C@H](N)B(O)O, C5H11BN2O5

Vibrational wavenumbers, cm⁻¹: 28, 32, 50, 57, 99, 140, 152, 166, 206, 236, 255, 266, 316, 357, 364, 400, 480, 518, 563, 564, 588, 605, 647, 719, 784, 807, 851, 906, 910, 981, 1028, 1029, 1060, 1085, 1111, 1146, 1182, 1186, 1214, 1218, 1249, 1276, 1296, 1368, 1402, 1410, 1456, 1472, 1480, 1497, 1509, 1579, 1658, 1749, 1810, 3034, 3069, 3088, 3145, 3152, 3185, 3469, 3582, 3583, 3640, 3859
Zero-point energy: 498 kJ/mol
Entropy at 298.15 K (vibrations below 60 cm^-1 counted as 60): 501.9 J/(mol K)
Rotational constants (GHz): 1.359, 0.437, 0.397

COC(=O)CNC(=O)[C@H](N)Br, C5H9BrN2O3

Vibrational wavenumbers, cm⁻¹: 20, 45, 72, 85, 115, 147, 171, 203, 231, 238, 291, 314, 377, 437, 474, 532, 561, 594, 670, 728, 762, 778, 900, 994, 1025, 1029, 1105, 1149, 1186, 1202, 1220, 1240, 1252, 1274, 1303, 1400, 1450, 1485, 1498, 1498, 1508, 1565, 1634, 1760, 1799, 3056, 3071, 3098, 3150, 3155, 3189, 3533, 3601, 3652
Zero-point energy: 406 kJ/mol
Entropy at 298.15 K (vibrations below 60 cm^-1 counted as 60): 477.3 J/(mol K)
Rotational constants (GHz): 1.572, 0.318, 0.282

COC(=O)CNC(=O)[C@H](N)C(=O)O, C6H10N2O5

Vibrational wavenumbers, cm⁻¹: 21, 39, 49, 74, 102, 143, 161, 199, 237, 244, 266, 326, 338, 360, 438, 464, 528, 569, 589, 626, 683, 693, 726, 817, 844, 887, 902, 912, 959, 1030, 1061, 1146, 1161, 1187, 1197, 1219, 1252, 1261, 1270, 1293, 1320, 1388, 1409, 1458, 1475, 1482, 1498, 1508, 1585, 1666, 1712, 1813, 1837, 3040, 3070, 3088, 3143, 3154, 3187, 3410, 3496, 3578, 3602
Zero-point energy: 474 kJ/mol
Entropy at 298.15 K (vibrations below 60 cm^-1 counted as 60): 486.9 J/(mol K)
Rotational constants (GHz): 2.168, 0.347, 0.326